**Enthalpies of isomers (calculated, gas phase, 298.15 K)**

**C12H22N2 (±1 kJ/mol)**

isomer: ΔH relative to the lowest isomer listed (kJ/mol)
C1C[C@@H]2CNCC[C@@H]3CCN[C@@H]3[C@@H]2C1: 24
C1C[C@@H]2CNCC[C@H]3CCN[C@@H]3[C@@H]2C1: 10
C1C[C@@H]2CNCC[C@@H]3CCN[C@H]3[C@@H]2C1: 3
C1C[C@@H]2CNCC[C@@H]3CCN[C@H]3[C@H]2C1: 0

**C16H20F3N3O2 (±4 kJ/mol)**

O/N=C/c1cc(N[C@@H]2CCCCC[C@@H]3C[C@H]32)c(OC(F)(F)F)cn1: 157
CC(C)(C)[C@@H]1C[C@@]2(C(F)(F)F)CO[C@@H](C(=O)Nc3cccnn3)[C@@H]12: 0

**C11H8BrFN2O (±1.1 kJ/mol)**

F[C@@H]1c2cc(Nc3ccon3)ccc2[C@@H]1Br: 8
F[C@@H]1c2cc(Nc3ccon3)ccc2[C@H]1Br: 0

**C15H20BN3O3 (±4 kJ/mol)**

OB(O)[C@@H](CNCc1ccc2c(c1)CCC2)Cc1cnon1: 155
N#Cc1cc(CO)cc(C[C@@]23CCN[C@@H]2N[C@H](B(O)O)C3)c1: 3
NCn1cncc1B(O)OCCCc1cccc2c1OCC2: 0

**C6H6O2 (±1.5 kJ/mol)**

C#CC(=C=O)CCO: 276
O=C=C/C=C/[C@@H]1CO1: 257
C#CCC(=O)CC=O: 217
C#CCC(=O)C(C)=O: 204
C=CC=C=CC(=O)O: 162
C=Cc1cocc1O: 147
CC(=O)/C=C\C=C=O: 121
Oc1cccc(O)c1: 0

**C16H23N3O4S (±1.4 kJ/mol)**

NS(=O)(=O)[C@@H]1CCCCC[C@@H]1C(=O)NCC(=O)Nc1ccccc1: 9
NS(=O)(=O)[C@@H]1CCCCC[C@H]1C(=O)NCC(=O)Nc1ccccc1: 0

**C19H32O3Si (±1.4 kJ/mol)**

CC(=O)[C@@H]1C[C@@H]2CC[C@H]2[C@@H](OC(=O)[C@H]2CCC[C@H]2[Si](C)(C)C)C1: 27
CC(=O)[C@@H]1C[C@@H]2CC[C@H]2[C@@H](OC(=O)[C@@H]2CCC[C@H]2[Si](C)(C)C)C1: 19
CC(=O)[C@@H]1C[C@@H]2CC[C@@H]2[C@H](OC(=O)[C@H]2CCC[C@H]2[Si](C)(C)C)C1: 3
CC(=O)[C@@H]1C[C@@H]2CC[C@@H]2[C@H](OC(=O)[C@H]2CCC[C@@H]2[Si](C)(C)C)C1: 0

**C5H7NO2 (±1.5 kJ/mol)**

C=C(C1CC1)[N+](=O)[O-]: 441
O=C[C@@H]1N[C@H]1[C@@H]1CO1: 301
N=C(CC=O)[C@@H]1CO1: 235
C#CCOC(=O)CN: 222
COc1cocc1N: 189
C=C/C=N/C(=O)OC: 129
C=C/C=N/CC(=O)O: 103
N#CC[C@@H](O)CC=O: 95
C=C[C@@H](C=O)C(N)=O: 87
CC(=O)[C@@](C)(O)C#N: 82
O=C[C@@H]1CCC(=O)N1: 33
N#CCCCC(=O)O: 0